# (AgBr)16 clusters by shape (±0.4 kcal/mol), calculated

shape,neighbours per atom,length × width × height (Å),energy above the lowest of the shapes tried (kcal/mol)
irregular,3.2,11.5 × 8.3 × 6.5,0.0
block of 2 × 4 × 4 atoms,4.0,8.7 × 8.6 × 3.5,25.6
hollow cage,3.0,8.9 × 8.9 × 8.4,26.0
stack of 4 rings of 8 atoms,3.5,9.2 × 6.9 × 6.8,22.3

Lowest (Å):
Br -2.904 -1.204 5.281
Ag -1.046 -2.489 3.304
Ag -2.939 -0.159 2.917
Br -2.712 -2.461 1.377
Ag -0.725 0.011 4.926
Br 0.967 -2.414 4.818
Br -3.207 2.133 1.853
Br 1.070 1.690 4.456
Ag -0.793 2.233 2.704
Ag -0.089 -2.744 0.527
Ag -2.156 1.675 -0.593
Br -0.021 0.018 -0.102
Ag 2.104 -1.575 2.701
Br 1.952 -4.121 1.400
Ag 2.021 1.558 1.782
Br 3.784 -0.231 1.290
Br 0.965 3.848 1.290
Br -2.086 4.301 -1.259
Ag 0.349 3.262 -1.212
Ag -2.198 -1.733 -1.428
Ag -1.745 3.164 -3.409
Br -3.743 0.172 -2.191
Ag 2.839 -2.794 -0.498
Br -0.802 -3.832 -1.908
Ag 2.534 0.299 -1.114
Br 3.601 -1.697 -2.608
Br 2.350 2.467 -2.647
Br -1.498 2.263 -5.675
Ag 0.646 1.478 -4.257
Ag -1.893 -0.005 -3.925
Ag 1.036 -2.224 -2.735
Br 0.194 -1.060 -4.970

---

# (AgBr)8 clusters by shape (±0.017 eV)

| shape | neighbours per atom | length × width × height (Å) | energy above the lowest (eV) |
| --- | --- | --- | --- |
| stack of 2 rings of 8 atoms | 3.0 | 6.5 × 6.5 × 3.3 | 0.13 |
| hollow cage | 3.0 | 6.7 × 4.7 × 4.7 | 0.00 |

Lowest (Å):
atom,x,y,z
Ag,-0.720,-1.704,2.451
Br,-1.853,2.348,1.507
Br,0.504,-4.015,0.820
Ag,-1.080,-2.597,-0.472
Br,1.543,-0.851,3.202
Br,2.740,-1.025,-1.624
Br,2.160,3.079,1.141
Br,-2.207,-1.025,-2.102
Br,0.679,2.317,-2.783
Ag,0.515,1.176,1.980
Br,-3.103,-1.959,1.786
Ag,-2.170,0.065,0.351
Ag,1.661,-1.628,0.643
Ag,-0.383,2.512,-0.543
Ag,2.408,1.213,-0.486
Ag,0.228,-0.179,-1.985

---

# (CaO)5 clusters by shape (machine-learned potential, ±1.7 kJ/mol)

| shape | neighbours per atom | length × width × height (Å) | energy above the lowest (kJ/mol) |
| --- | --- | --- | --- |
| flat ring | 2.0 | 6.7 × 6.4 × 0.0 | 344 |
| flat sheet | 2.6 | 8.6 × 2.3 × 0.0 | 164 |
| irregular | 2.8 | 3.7 × 3.6 × 3.2 | 0 |

Lowest (Å):
O (-1.39, -2.50, 0.87); O (-3.22, -0.37, 1.88); O (-0.32, -0.30, 2.58); Ca (0.19, 0.73, -1.69); Ca (-2.77, -1.17, -0.06); Ca (0.55, -1.41, 0.86); Ca (-1.66, 1.10, 1.69); O (-1.52, 0.62, -0.46); O (1.47, -0.53, -0.85); Ca (-1.89, -1.76, 2.83)

---

# (CdS)15 clusters by shape (from a machine-learned potential, ±0.017 eV)

{"shape": "stack of 5 rings of 6 atoms", "neighbours per atom": "3.6", "length × width × height (Å)": "10.5 × 5.5 × 4.8", "energy above the lowest of the shapes tried (eV)": "0.69"}
{"shape": "irregular", "neighbours per atom": "3.7", "length × width × height (Å)": "9.1 × 6.6 × 6.1", "energy above the lowest of the shapes tried (eV)": "0.00"}
{"shape": "stack of 3 rings of 10 atoms", "neighbours per atom": "3.3", "length × width × height (Å)": "8.3 × 8.1 × 5.4", "energy above the lowest of the shapes tried (eV)": "2.48"}

Lowest (Å):
atom,x,y,z
Cd,0.410,0.685,1.254
S,0.208,-1.002,3.059
Cd,-0.489,0.209,5.078
S,0.171,-0.954,7.136
Cd,0.338,0.777,8.903
S,-1.078,2.543,0.499
Cd,-1.277,3.168,2.878
S,-2.007,2.236,5.041
Cd,-1.320,3.223,7.193
S,-1.163,2.651,9.589
Cd,0.557,4.377,0.776
S,-0.128,5.595,2.973
Cd,0.431,4.153,5.041
S,-0.164,5.644,7.062
Cd,0.481,4.475,9.299
S,2.884,0.184,0.698
Cd,2.597,-0.208,3.245
S,4.179,0.118,5.123
Cd,2.563,-0.166,6.978
S,2.801,0.287,9.519
Cd,3.152,2.522,0.893
S,1.645,2.524,3.255
Cd,3.532,2.520,5.088
S,1.613,2.567,6.886
Cd,3.077,2.619,9.274
S,2.975,4.904,0.543
Cd,2.511,5.154,3.029
S,3.931,5.034,5.061
Cd,2.477,5.201,7.065
S,2.894,5.009,9.564

---

# (KCl)15 clusters by shape (machine-learned potential, ±0.017 eV)

| shape | neighbours per atom | length × width × height (Å) | energy above the lowest of the shapes tried (eV) |
| --- | --- | --- | --- |
| stack of 5 rings of 6 atoms | 3.6 | 12.1 × 6.1 × 5.3 | 0.70 |
| stack of 3 rings of 10 atoms | 3.3 | 9.8 × 9.5 × 6.1 | 1.88 |
| block of 2 × 3 × 5 atoms | 3.9 | 12.2 × 6.2 × 3.1 | 0.00 |

Lowest (Å):
30
K15Cl15
K       0.145      0.151      0.221
Cl     -0.012      0.024      3.180
K       0.070      0.062      6.197
Cl     -0.011      0.019      9.212
K       0.138      0.127     12.172
Cl     -0.024      3.113      0.079
K       0.008      3.105      3.161
Cl     -0.024      3.104      6.203
K       0.012      3.099      9.245
Cl     -0.026      3.087     12.325
K       0.140      6.074      0.236
Cl     -0.007      6.185      3.195
K       0.060      6.146      6.211
Cl     -0.026      6.178      9.229
K       0.128      6.048     12.190
Cl      3.055      0.112      0.185
K       3.068      0.059      3.175
Cl      3.093      0.034      6.203
K       3.069      0.062      9.231
Cl      3.048      0.101     12.221
K       3.094      3.110      0.123
Cl      3.103      3.106      3.171
K       3.112      3.110      6.207
Cl      3.107      3.109      9.244
K       3.093      3.099     12.292
Cl      3.051      6.108      0.189
K       3.071      6.152      3.180
Cl      3.083      6.186      6.210
K       3.054      6.158      9.238
Cl      3.039      6.098     12.228

---

# (LiBr)5 clusters by shape (from a machine-learned potential, ±0.017 eV)

shape       neighbours per atom  length × width × height (Å)  energy above the lowest (eV)
flat ring   2.0                  7.5 × 7.3 × 0.1              0.99
flat sheet  2.6                  9.4 × 3.2 × 0.1              0.59
irregular   2.8                  5.0 × 3.8 × 3.7              0.00

Lowest (Å):
Li 0.416 -2.791 -0.990
Br -0.377 1.340 0.464
Li 1.261 -0.534 0.682
Li -1.544 -0.801 -0.088
Li 0.740 -0.407 -2.949
Br -1.307 -1.691 -2.350
Br -0.261 -2.361 1.314
Br 0.757 1.845 -3.712
Br 2.376 -1.354 -1.331
Li 0.097 2.416 -1.596